Proton affinities, calculated (gas phase, 298.15 K, ±2 kJ/mol):

**O=[N+]([O-])c1cc(Cc2ccccc2)on1**

{"ion_formed": "O=[N+]([O-])c1cc(Cc2ccccc2)o[nH+]1", "atom": "N", "proton_affinity_kj_per_mol": 822}

**O=C(O)c1cnnnc1**

{"ion_formed": "O=C(O)c1cn[nH+]nc1", "atom": "N", "proton_affinity_kj_per_mol": 861}
{"ion_formed": "O=C(O)c1cnn[nH+]c1", "atom": "N", "proton_affinity_kj_per_mol": 849}
{"ion_formed": "OC(=[OH+])c1cnnnc1", "atom": "O", "proton_affinity_kj_per_mol": 726}

**CS(=O)(=O)NCC1CC1**

{"ion_formed": "CS(=O)(=[OH+])NCC1CC1", "atom": "O", "proton_affinity_kj_per_mol": 822}

**CC(=O)OCCc1cccc(N(C)C)c1**

{"ion_formed": "CC(=O)OCCc1cccc([NH+](C)C)c1", "atom": "N", "proton_affinity_kj_per_mol": 965}
{"ion_formed": "CC(=[OH+])OCCc1cccc(N(C)C)c1", "atom": "O", "proton_affinity_kj_per_mol": 888}
{"ion_formed": "CC(=O)[OH+]CCc1cccc(N(C)C)c1", "atom": "O", "proton_affinity_kj_per_mol": 807}